## Computed electron affinities of radicals (gas phase, 298.15 K, from a machine-learned potential, ±0.5 kcal/mol)

radical	anion	electron affinity (kcal/mol)
CN1C[N]CC(C(F)(F)F)([Si](C)(C)C)C1	CN1C[N-]CC(C(F)(F)F)([Si](C)(C)C)C1	29.8
CO[C]1CC(SC)CCC1=O	CO[C-]1CC(SC)CCC1=O	35.2
COC1CC(SC)C[CH]C1=O	COC1CC(SC)C[CH-]C1=O	44.1
COC(=O)[CH]c1cccc(C=[N+]=[N-])c1	COC(=O)[CH-]c1cccc(C=[N+]=[N-])c1	49.3
CS[CH]S(=O)(=O)O	CS[CH-]S(=O)(=O)O	54.6
COC(=O)[CH]C(=O)N(C)CC1CC1	COC(=O)[CH-]C(=O)N(C)CC1CC1	56.9
[O]CCc1nnon1	[O-]CCc1nnon1	57.0
CSN1CCN(C([O])=O)CC1	CSN1CCN(C(=O)[O-])CC1	81.2
CSCS([O])(=O)=O	CSCS(=O)(=O)[O-]	100.5